Proton affinities (computed, gas phase, 298.15 K, ±0.6 kcal/mol)

CC(=O)Oc1cccc(NC(=O)CC(C)C)c1

ion formed,atom,proton affinity (kcal/mol)
CC(=O)Oc1cccc(NC(=[OH+])CC(C)C)c1,O,215.7
CC(=[OH+])Oc1cccc(NC(=O)CC(C)C)c1,O,210.7

CC(=O)Oc1cccc(NC(=O)CC(F)(F)F)c1

ion formed,atom,proton affinity (kcal/mol)
CC(=O)Oc1cccc(NC(=[OH+])CC(F)(F)F)c1,O,211.7
CC(=[OH+])Oc1cccc(NC(=O)CC(F)(F)F)c1,O,205.1
CC(=O)[OH+]c1cccc(NC(=O)CC(F)(F)F)c1,O,184.0

CC(=O)Oc1cccc(NC(=O)CCN)c1

ion formed,atom,proton affinity (kcal/mol)
CC(=O)Oc1cccc(NC(=O)CC[NH3+])c1,N,232.1
CC(=O)Oc1cccc(NC(=[OH+])CCN)c1,O,227.4
CC(=[OH+])Oc1cccc(NC(=O)CCN)c1,O,210.1
CC(=O)[OH+]c1cccc(NC(=O)CCN)c1,O,188.9

CC(=O)Oc1cccc(NC(=O)CF)c1

ion formed,atom,proton affinity (kcal/mol)
CC(=O)Oc1cccc(NC(=[OH+])CF)c1,O,209.0
CC(=[OH+])Oc1cccc(NC(=O)CF)c1,O,205.8
CC(=O)[OH+]c1cccc(NC(=O)CF)c1,O,184.2

CC(=O)Oc1cccc(NC(=O)CN)c1

ion formed,atom,proton affinity (kcal/mol)
CC(=O)Oc1cccc(NC(=O)C[NH3+])c1,N,225.2
CC(=O)Oc1cccc(NC(=[OH+])CN)c1,O,222.8
CC(=[OH+])Oc1cccc(NC(=O)CN)c1,O,207.5
CC(=O)[OH+]c1cccc(NC(=O)CN)c1,O,188.3

CC(=O)Oc1cccc(NC(=O)CO)c1

ion formed,atom,proton affinity (kcal/mol)
CC(=O)Oc1cccc(NC(=[OH+])CO)c1,O,218.5
CC(=[OH+])Oc1cccc(NC(=O)CO)c1,O,209.8
CC(=O)Oc1cccc(NC(=O)C[OH2+])c1,O,200.6
CC(=O)[OH+]c1cccc(NC(=O)CO)c1,O,187.1